Computed proton affinities (gas phase, 298.15 K, machine-learned potential, ±0.6 kcal/mol)

CC#CCC(=O)CSC

ion formed: atom | proton affinity (kcal/mol)
- CC#CCC(=[OH+])CSC: O | 206.5
- CC#CCC(=O)C[SH+]C: S | 203.2

NC(=O)c1cnc(Cc2ccccc2)nc1

- NC(=O)c1cnc(Cc2ccccc2)[nH+]c1: N | 222.3
- NC(=[OH+])c1cnc(Cc2ccccc2)nc1: O | 205.6